# Reaction enthalpies from bond strengths (calculated, gas phase, 298.15 K, bond dissociation enthalpies in kJ/mol, ±1.9 kJ/mol)

Oc1coc(Cl)n1 + C → Cc1coc(Cl)n1 + O
Broken: C-O in Oc1coc(Cl)n1 494.5, C-H in C 438.0
Formed: C-C in Cc1coc(Cl)n1 470.4, O-H in O 496.4
ΔH = 932.5 - 966.8 = -34.3 kJ/mol